## Tautomers, computed (gas phase, 298.15 K, ±0.7 kcal/mol)

tautomer A	tautomer B	ΔH (A to B) (kcal/mol)	ΔG (A to B) (kcal/mol)	B at equilibrium (%)
N=C(O)c1ccc2cccc(C(F)(F)F)c2c1	NC(=O)c1ccc2cccc(C(F)(F)F)c2c1	-12.0	-12.2	>99
N=C(O)C1C=Cc2cccc(=C3CC3)c2=C1	NC(=O)c1ccc2cccc(C3CC3)c2c1	-62.5	-62.0	>99
N=C(O)c1ccc2cccc(C3CC3)c2c1	NC(=O)c1ccc2cccc(C3CC3)c2c1	-11.3	-11.5	>99
NC(O)=c1ccc2cccc(=C3CC3)c2c1	NC(=O)c1ccc2cccc(C3CC3)c2c1	-58.6	-57.9	>99
NC(=O)C1C=Cc2cccc(=C3CC3)c2=C1	NC(=O)c1ccc2cccc(C3CC3)c2c1	-50.6	-49.7	>99
N=C(O)c1ccc2cccc(C=O)c2c1	NC(=O)c1ccc2cccc(C=O)c2c1	-12.2	-12.7	>99
N=C(O)c1ccc2cccc(CO)c2c1	NC(=O)c1ccc2cccc(CO)c2c1	-12.0	-12.3	>99